# Electron affinities of radicals (calculated, gas phase, 298.15 K, machine-learned potential, ±0.5 kcal/mol)

radical	anion	electron affinity (kcal/mol)
Fc1ccc([S])cn1	Fc1ccc([S-])cn1	62.4